Computed positions (Å), relaxed molecules. Atoms in the order of the SMILES, hydrogens last

O=C(CBr)COC(F)(F)F

Bonds of each atom but hydrogen, with their lengths:
O1: C2 1.206
C2: O1 1.206, C3 1.507, C5 1.516
C3: C2 1.507, Br4 1.944, H11 1.084, H12 1.083
Br4: C3 1.944
C5: C2 1.516, O6 1.429, H13 1.088, H14 1.091
O6: C5 1.429, C7 1.342
C7: O6 1.342, F8 1.335, F9 1.319, F10 1.336
F8: C7 1.335
F9: C7 1.319
F10: C7 1.336

Angles: O1–C2–C3 122°, O1–C2–C5 120°, C3–C2–C5 118°, C2–C3–Br4 108°, C2–C5–O6 108°, C5–O6–C7 115°, O6–C7–F8 112°, O6–C7–F9 108°, O6–C7–F10 112°, F8–C7–F9 109°, F8–C7–F10 107°, F9–C7–F10 109°

Positions:
O1 1.099 2.350 -0.645
C2 0.355 1.473 -0.281
C3 -1.062 1.756 0.146
Br4 -1.188 1.425 2.057
C5 0.862 0.046 -0.202
O6 -0.250 -0.839 -0.350
C7 0.017 -2.130 -0.101
F8 0.442 -2.330 1.149
F9 -1.091 -2.821 -0.284
F10 0.962 -2.615 -0.912
H11 -1.777 1.093 -0.328
H12 -1.291 2.801 -0.023
H13 1.590 -0.110 -0.995
H14 1.336 -0.099 0.770

NCSCCF

Bonds of each atom but hydrogen, with their lengths:
N1: C2 1.436, H7 1.011, H8 1.010
C2: N1 1.436, S3 1.836, H9 1.088, H10 1.088
S3: C2 1.836, C4 1.806
C4: S3 1.806, C5 1.506, H11 1.092, H12 1.091
C5: C4 1.506, F6 1.393, H13 1.091, H14 1.089
F6: C5 1.393

Angles: N1–C2–S3 119°, C2–S3–C4 103°, S3–C4–C5 116°, C4–C5–F6 110°

Positions:
N1 0.603 1.348 1.595
C2 1.415 0.759 0.567
S3 1.162 -1.011 0.152
C4 -0.120 -0.939 -1.118
C5 -1.526 -0.714 -0.626
F6 -1.678 0.598 -0.183
H7 0.713 0.847 2.466
H8 -0.373 1.308 1.340
H9 1.299 1.319 -0.358
H10 2.461 0.808 0.863
H11 -0.086 -1.912 -1.612
H12 0.142 -0.184 -1.860
H13 -2.245 -0.857 -1.434
H14 -1.767 -1.372 0.207

CC(=O)NCN(C)C(=O)Cc1ccccc1

Bonds of each atom but hydrogen, with their lengths:
C1: C2 1.506, H17 1.087, H18 1.087, H19 1.090
C2: C1 1.506, O3 1.219, N4 1.365
O3: C2 1.219
N4: C2 1.365, C5 1.441, H20 1.006
C5: N4 1.441, N6 1.456, H21 1.086, H22 1.085
N6: C5 1.456, C7 1.456, C8 1.359
C7: N6 1.456, H23 1.088, H24 1.086, H25 1.086
C8: N6 1.359, O9 1.228, C10 1.515
O9: C8 1.228
C10: C8 1.515, C11 1.513, H26 1.088, H27 1.088
C11: C10 1.513, C12 1.393, C16 1.396
C12: C11 1.393, C13 1.391, H28 1.083
C13: C12 1.391, C14 1.390, H29 1.081
C14: C13 1.390, C15 1.392, H30 1.081
C15: C14 1.392, C16 1.390, H31 1.081
C16: C11 1.396, C15 1.390, H32 1.082

Angles: C1–C2–O3 123°, C1–C2–N4 115°, O3–C2–N4 122°, C2–N4–C5 120°, N4–C5–N6 113°, C5–N6–C7 118°, C5–N6–C8 115°, C7–N6–C8 124°, N6–C8–O9 121°, N6–C8–C10 118°, O9–C8–C10 121°, C8–C10–C11 110°, C10–C11–C12 121°, C10–C11–C16 120°, C12–C11–C16 119°, C11–C12–C13 121°, C12–C13–C14 120°, C13–C14–C15 120°, C14–C15–C16 120°, C11–C16–C15 120°

Positions:
C1 -0.564 -3.117 1.132
C2 0.680 -2.274 1.231
O3 1.634 -2.422 0.486
N4 0.664 -1.318 2.205
C5 1.662 -0.279 2.209
N6 1.443 0.731 1.184
C7 2.199 0.635 -0.057
C8 0.304 1.459 1.326
O9 -0.398 1.348 2.327
C10 -0.122 2.356 0.182
C11 -0.770 1.525 -0.904
C12 -0.334 1.597 -2.225
C13 -0.922 0.811 -3.211
C14 -1.954 -0.060 -2.883
C15 -2.397 -0.137 -1.566
C16 -1.810 0.651 -0.583
H17 -1.120 -3.149 2.066
H18 -0.287 -4.123 0.829
H19 -1.202 -2.690 0.358
H20 -0.217 -1.076 2.625
H21 1.639 0.200 3.183
H22 2.632 -0.731 2.030
H23 1.740 -0.055 -0.762
H24 3.195 0.271 0.178
H25 2.295 1.614 -0.517
H26 -0.839 3.058 0.603
H27 0.712 2.921 -0.228
H28 0.474 2.270 -2.485
H29 -0.571 0.877 -4.231
H30 -2.408 -0.676 -3.646
H31 -3.203 -0.808 -1.305
H32 -2.153 0.593 0.442